# Calculated vibrations (gas phase, harmonic)

## ClCSSCBr, C2H4BrClS2

Harmonic vibrations (cm^-1): 31, 63, 92, 180, 218, 290, 328, 522, 602, 681, 721, 750, 829, 860, 1136, 1172, 1213, 1255, 1432, 1440, 3091, 3101, 3171, 3192
Zero-point energy: 157.7 kJ/mol
Entropy at 298.15 K (vibrations below 60 cm^-1 counted as 60): 395.2 J/(mol K)
Rotational constants (GHz): 2.024, 0.591, 0.529

## C=C[C@@H](Br)CCc1cccs1, C9H11BrS

Harmonic vibrations (cm^-1): 24, 36, 55, 88, 134, 174, 244, 286, 299, 338, 401, 452, 516, 562, 583, 620, 665, 700, 708, 759, 832, 860, 866, 916, 936, 946, 969, 1011, 1020, 1060, 1096, 1111, 1132, 1160, 1201, 1227, 1259, 1284, 1320, 1326, 1358, 1394, 1400, 1463, 1474, 1484, 1489, 1581, 1687, 3026, 3052, 3081, 3104, 3112, 3148, 3163, 3207, 3224, 3244, 3256
Zero-point energy: 461.3 kJ/mol
Entropy at 298.15 K (vibrations below 60 cm^-1 counted as 60): 457.0 J/(mol K)
Rotational constants (GHz): 1.119, 0.394, 0.353

## CN(/C=C/c1cccs1)CCN, C9H14N2S

Harmonic vibrations (cm^-1): 22, 44, 82, 98, 107, 176, 218, 255, 266, 281, 310, 322, 376, 470, 481, 508, 537, 585, 634, 690, 713, 763, 790, 830, 834, 851, 872, 894, 905, 935, 957, 1061, 1073, 1097, 1109, 1122, 1148, 1179, 1216, 1227, 1245, 1277, 1327, 1342, 1356, 1392, 1405, 1415, 1435, 1460, 1484, 1486, 1494, 1510, 1527, 1567, 1663, 1692, 2975, 2981, 3042, 3071, 3076, 3103, 3129, 3166, 3185, 3204, 3221, 3255, 3501, 3592
Zero-point energy: 577.9 kJ/mol
Entropy at 298.15 K (vibrations below 60 cm^-1 counted as 60): 469.5 J/(mol K)
Rotational constants (GHz): 1.763, 0.382, 0.348

## CC(C)/C(=C\c1nn[nH]c1[N+](=O)[O-])[C@@H]1CCCCN1, C12H19N5O2

Harmonic vibrations (cm^-1): 19, 43, 60, 72, 103, 108, 130, 149, 196, 199, 210, 215, 233, 250, 258, 270, 295, 335, 387, 401, 428, 448, 451, 470, 543, 566, 605, 666, 682, 703, 731, 745, 772, 789, 801, 838, 858, 865, 891, 904, 931, 937, 948, 965, 981, 1011, 1030, 1075, 1088, 1106, 1110, 1136, 1142, 1147, 1157, 1175, 1198, 1230, 1235, 1245, 1288, 1300, 1316, 1338, 1339, 1342, 1358, 1367, 1376, 1388, 1389, 1401, 1408, 1413, 1429, 1434, 1478, 1486, 1488, 1491, 1496, 1502, 1508, 1511, 1512, 1516, 1565, 1597, 1683, 2908, 2933, 3022, 3038, 3042, 3043, 3051, 3079, 3079, 3084, 3090, 3106, 3116, 3119, 3132, 3142, 3186, 3511, 3645
Zero-point energy: 840.9 kJ/mol
Entropy at 298.15 K (vibrations below 60 cm^-1 counted as 60): 567.9 J/(mol K)
Rotational constants (GHz): 0.650, 0.206, 0.171

## NCCO[C@@]1(C(N)=O)[C@@]2(OCCO)NCC[C@]21C(F)F, C11H19F2N3O4

Harmonic vibrations (cm^-1): 40, 46, 49, 59, 69, 84, 110, 136, 152, 156, 170, 192, 215, 222, 227, 241, 257, 269, 308, 319, 333, 355, 371, 404, 417, 462, 479, 517, 540, 546, 567, 588, 626, 658, 660, 700, 732, 751, 794, 821, 844, 859, 874, 885, 903, 925, 944, 966, 1016, 1032, 1053, 1069, 1085, 1093, 1095, 1106, 1113, 1123, 1140, 1149, 1151, 1195, 1220, 1231, 1245, 1260, 1270, 1281, 1290, 1327, 1344, 1369, 1391, 1395, 1396, 1397, 1398, 1405, 1422, 1423, 1442, 1451, 1484, 1486, 1493, 1499, 1504, 1521, 1524, 1600, 1667, 1745, 3007, 3018, 3043, 3048, 3076, 3076, 3078, 3084, 3096, 3119, 3126, 3138, 3177, 3501, 3505, 3588, 3593, 3733, 3742
Zero-point energy: 846.3 kJ/mol
Entropy at 298.15 K (vibrations below 60 cm^-1 counted as 60): 612.7 J/(mol K)
Rotational constants (GHz): 0.381, 0.322, 0.262

## O=C(COC(F)(F)F)Nc1ncc(/C=C/OC(F)(F)F)nn1, C9H6F6N4O3

Harmonic vibrations (cm^-1): 8, 11, 21, 26, 32, 52, 63, 72, 89, 123, 136, 150, 184, 205, 214, 269, 341, 376, 384, 417, 425, 437, 451, 458, 497, 546, 554, 593, 623, 626, 628, 644, 664, 682, 687, 699, 746, 819, 850, 858, 898, 922, 934, 947, 970, 986, 1031, 1070, 1087, 1107, 1167, 1209, 1222, 1237, 1242, 1254, 1270, 1283, 1299, 1312, 1321, 1350, 1356, 1394, 1409, 1451, 1498, 1546, 1582, 1615, 1727, 1798, 3083, 3144, 3172, 3197, 3226, 3602
Zero-point energy: 452.1 kJ/mol
Entropy at 298.15 K (vibrations below 60 cm^-1 counted as 60): 625.6 J/(mol K)
Rotational constants (GHz): 0.710, 0.070, 0.065